**Computed acidities (isolated molecules, 298.15 K, ±0.5 kcal/mol)**

**OCCc1cccc(O)c1**

{"ion_formed": "[O-]c1cccc(CCO)c1", "atom": "O", "deprotonation_enthalpy_kcal_per_mol": 344.2}
{"ion_formed": "[O-]CCc1cccc(O)c1", "atom": "O", "deprotonation_enthalpy_kcal_per_mol": 368.4}

**CP(C)(=O)C1CCCC(C=O)C1**

{"ion_formed": "CP(C)(=O)C1CCC[C-](C=O)C1", "atom": "C", "deprotonation_enthalpy_kcal_per_mol": 355.9}

**NC(=O)CNCF**

{"ion_formed": "[NH-]C(=O)CNCF", "atom": "N", "deprotonation_enthalpy_kcal_per_mol": 353.6}
{"ion_formed": "NC(=O)[CH-]NCF", "atom": "C", "deprotonation_enthalpy_kcal_per_mol": 369.8}

**O=C(O)c1c[nH]c(Br)n1**

{"ion_formed": "O=C(O)c1c[n-]c(Br)n1", "atom": "N", "deprotonation_enthalpy_kcal_per_mol": 320.9}
{"ion_formed": "O=C([O-])c1c[nH]c(Br)n1", "atom": "O", "deprotonation_enthalpy_kcal_per_mol": 343.1}

**[N-]=[N+]=CCCCCC(=O)O**

{"ion_formed": "[N-]=[N+]=CCCCCC(=O)[O-]", "atom": "O", "deprotonation_enthalpy_kcal_per_mol": 341.5}
{"ion_formed": "[N-]=[N+]=CCCC[CH-]C(=O)O", "atom": "C", "deprotonation_enthalpy_kcal_per_mol": 363.9}

**C#Cc1nc(S(C)(=O)=O)co1**

{"ion_formed": "[C-]#Cc1nc(S(C)(=O)=O)co1", "atom": "C", "deprotonation_enthalpy_kcal_per_mol": 351.5}
{"ion_formed": "C#Cc1nc(S([CH2-])(=O)=O)co1", "atom": "C", "deprotonation_enthalpy_kcal_per_mol": 356.5}

**CC(C)c1nc(S(=O)(=O)Nc2cccnc2)cs1**

{"ion_formed": "CC(C)c1nc(S(=O)(=O)[N-]c2cccnc2)cs1", "atom": "N", "deprotonation_enthalpy_kcal_per_mol": 330.6}